Computed reaction energies (gas phase, 298.15 K, from a machine-learned potential, ±0.02 eV)

reaction: ΔH (eV), ΔG (eV)
CCCOC(Cl)S(C)(=O)=O + Cl (hydrogen chloride) = CCCOCS(C)(=O)=O + ClCl (chlorine): 1.188, 1.161
CC (ethane) + CCOCS(C)(=O)=O = CCCOCS(C)(=O)=O + C (methane): -0.110, -0.065
CCC (propane) + COCS(C)(=O)=O = CCCOCS(C)(=O)=O + C (methane): -0.258, -0.183
CCCOCS(=O)(=O)CCl + Cl (hydrogen chloride) = CCCOCS(C)(=O)=O + ClCl (chlorine): 1.007, 0.964
CCC(Cl)OCSC + Cl (hydrogen chloride) = CCCOCSC + ClCl (chlorine): 1.516, 1.478
CCCOC(Cl)SC + Cl (hydrogen chloride) = CCCOCSC + ClCl (chlorine): 1.318, 1.279
CC (ethane) + CCOCSC = CCCOCSC + C (methane): -0.122, -0.073
CCCOCS(C)=O + O (water) = CCCOCSC + OO (hydrogen peroxide): 2.149, 2.072
CCCOCc1ccccc1[N+](=O)[O-] + O (water) = CCCOCc1ccccc1 + O[N+](=O)[O-] (nitric acid): 1.249, 1.189
CC(Cl)COCc1ccccc1 + Cl (hydrogen chloride) = CCCOCc1ccccc1 + ClCl (chlorine): 1.347, 1.311
CCC(Cl)OCc1ccccc1 + Cl (hydrogen chloride) = CCCOCc1ccccc1 + ClCl (chlorine): 1.536, 1.498
CCCOCc1ccc([N+](=O)[O-])cc1 + O (water) = CCCOCc1ccccc1 + O[N+](=O)[O-] (nitric acid): 1.336, 1.271
CCCOCc1ccccc1Cl + Cl (hydrogen chloride) = CCCOCc1ccccc1 + ClCl (chlorine): 1.283, 1.247
CCC (propane) + COCc1ccccc1 (methoxymethylbenzene) = CCCOCc1ccccc1 + C (methane): -0.262, -0.177
CCCOC + Cc1ccccc1 (toluene) = CCCOCc1ccccc1 + C (methane): -0.205, -0.067
CCCOCc1ccc(Cl)cc1 + Cl (hydrogen chloride) = CCCOCc1ccccc1 + ClCl (chlorine): 1.278, 1.254
CC(Cl)OCBr + Cl (hydrogen chloride) = CCOCBr + ClCl (chlorine): 1.441, 1.397
CCOCCl + Br (hydrogen bromide) = CCOCBr + Cl (hydrogen chloride): -0.079, -0.080
CCOC(Cl)Br + Cl (hydrogen chloride) = CCOCBr + ClCl (chlorine): 1.213, 1.181
CC (ethane) + COCBr = CCOCBr + C (methane): -0.257, -0.228
CCOCN + Br (hydrogen bromide) = CCOCBr + N (ammonia): -0.077, -0.104
CCOCC (diethyl ether) + COC=O (methyl formate) = CCOCC(=O)OC + C (methane): -0.260, -0.189
CCOCC(=O)O + CO (methanol) = CCOCC(=O)OC + O (water): -0.212, -0.152
CCOC + COC(C)=O (methyl acetate) = CCOCC(=O)OC + C (methane): -0.086, 0.029
CCOC(Cl)C(=O)OC + Cl (hydrogen chloride) = CCOCC(=O)OC + ClCl (chlorine): 1.245, 1.217
COC(=O)COCCCl + Cl (hydrogen chloride) = CCOCC(=O)OC + ClCl (chlorine): 1.181, 1.147
CC(C)=O (acetone) + CCOC = CCOCC(C)=O + C (methane): -0.147, -0.059
CCOCC(C)(O)C#N = CCOCC(C)=O + C#N (hydrogen cyanide): 0.577, 0.069
CCOCC(C)O = CCOCC(C)=O + [H][H] (hydrogen): 0.740, 0.337
CC(=O)COC(C)Cl + Cl (hydrogen chloride) = CCOCC(C)=O + ClCl (chlorine): 1.491, 1.450
CC(=O)COCCCl + Cl (hydrogen chloride) = CCOCC(C)=O + ClCl (chlorine): 1.165, 1.133
CC=O (acetaldehyde) + CCOCC (diethyl ether) = CCOCC(C)=O + C (methane): -0.319, -0.260
CCOCC(C)(O)OC = CCOCC(C)=O + CO (methanol): 0.443, -0.137
CCOCC(C)(O)O = CCOCC(C)=O + O (water): 0.332, -0.192
CCOCC (diethyl ether) + NC=O (formamide) = CCOCC(N)=O + C (methane): -0.371, -0.300
CC (ethane) + COCC(N)=O = CCOCC(N)=O + C (methane): -0.258, -0.222
NC(=O)COCCCl + Cl (hydrogen chloride) = CCOCC(N)=O + ClCl (chlorine): 1.201, 1.145
CCOC(Cl)C(N)=O + Cl (hydrogen chloride) = CCOCC(N)=O + ClCl (chlorine): 1.304, 1.273
CCOCC(=O)O + N (ammonia) = CCOCC(N)=O + O (water): -0.177, -0.189
CCOCC(C)C = CCOCC1CC1 + [H][H] (hydrogen): 1.662, 1.320
CCCCOCC = CCOCC1CC1 + [H][H] (hydrogen): 1.582, 1.250
ClCCOCC1CC1 + Cl (hydrogen chloride) = CCOCC1CC1 + ClCl (chlorine): 1.197, 1.181
CCOCC1(Cl)CC1 + Cl (hydrogen chloride) = CCOCC1CC1 + ClCl (chlorine): 1.299, 1.270
CC (ethane) + COCC1CC1 (methoxymethylcyclopropane) = CCOCC1CC1 + C (methane): -0.252, -0.223
CC(Cl)OCC=O + Cl (hydrogen chloride) = CCOCC=O + ClCl (chlorine): 1.493, 1.423
CCOCC=NO + O (water) = CCOCC=O + NO (hydroxylamine): 0.580, 0.505
CCOCC(O)OC = CCOCC=O + CO (methanol): 0.592, 0.023
CCOC(Cl)C=O + Cl (hydrogen chloride) = CCOCC=O + ClCl (chlorine): 1.379, 1.348
CCOCC(=O)O + O (water) = CCOCC=O + OO (hydrogen peroxide): 3.817, 3.741
CCOCC(O)O = CCOCC=O + O (water): 0.392, -0.122
C=O (formaldehyde) + CCOCC (diethyl ether) = CCOCC=O + C (methane): -0.339, -0.327
CCOCC(O)C#N = CCOCC=O + C#N (hydrogen cyanide): 0.685, 0.187
CC (ethane) + COCCN = CCOCCN + C (methane): -0.253, -0.222
CCOC(Cl)CN + Cl (hydrogen chloride) = CCOCCN + ClCl (chlorine): 1.533, 1.503
CCOCC (diethyl ether) + CN (methylamine) = CCOCCN + C (methane): -0.221, -0.151
CCOCC(N)Cl + Cl (hydrogen chloride) = CCOCCN + ClCl (chlorine): 1.504, 1.480
C=COCC + O (water) = CCOCCO: -0.246, 0.210
CCO (ethanol) + CCOC = CCOCCO + C (methane): -0.290, -0.202
CCOCC=O + [H][H] (hydrogen) = CCOCCO: -0.886, -0.486
CCOC(Cl)CO + Cl (hydrogen chloride) = CCOCCO + ClCl (chlorine): 1.493, 1.465
CC(Cl)OCCO + Cl (hydrogen chloride) = CCOCCO + ClCl (chlorine): 1.498, 1.460
CCOCN(C)CCl + Cl (hydrogen chloride) = CCOCN(C)C + ClCl (chlorine): 1.463, 1.433
CCOC(Cl)N(C)C + Cl (hydrogen chloride) = CCOCN(C)C + ClCl (chlorine): 1.572, 1.536
CC (ethane) + COCN(C)C = CCOCN(C)C + C (methane): -0.250, -0.221